**Conformers of C=C[C@@H]1CC[C@@](Cl)(C(=O)OC)[C@@]1(S)C=O (computed, isolated molecules, atoms numbered as in the SMILES, hydrogens last, from a machine-learned potential, ±0.4 kJ/mol)**

conformer,shape,relative energy (kJ/mol)
1,C1-C2-C3-C4 -123°; C5-C6-C8-O9 161°; C6-C8-O10-C11 -179°; C6-C12-S13-H27 54°; C6-C12-C14-O15 -5°,0.0
2,C1-C2-C3-C4 -7°; C5-C6-C8-O9 2°; C6-C8-O10-C11 -176°; C6-C12-S13-H27 55°; C6-C12-C14-O15 119°,3.9
3,C1-C2-C3-C4 -124°; C5-C6-C8-O9 139°; C6-C8-O10-C11 -177°; C6-C12-S13-H27 58°; C6-C12-C14-O15 98°,7.2
4,C1-C2-C3-C4 -2°; C5-C6-C8-O9 143°; C6-C8-O10-C11 -175°; C6-C12-S13-H27 -155°; C6-C12-C14-O15 137°,7.4
5,C1-C2-C3-C4 -124°; C5-C6-C8-O9 59°; C6-C8-O10-C11 -179°; C6-C12-S13-H27 55°; C6-C12-C14-O15 -3°,11.4